Calculated vibrations of C1CC[C@]23CCCC[C@@H]2CSC[C@@H]3C1, C13H22S (isolated molecules, harmonic):

Frequencies (harmonic, cm-1): 109, 116, 175, 186, 194, 239, 261, 288, 303, 317, 356, 374, 408, 414, 468, 476, 493, 536, 564, 607, 680, 762, 789, 798, 809, 834, 843, 857, 875, 900, 922, 925, 954, 962, 977, 1004, 1022, 1034, 1063, 1084, 1094, 1109, 1118, 1133, 1144, 1155, 1172, 1180, 1204, 1217, 1228, 1244, 1254, 1279, 1291, 1298, 1309, 1332, 1334, 1344, 1364, 1366, 1372, 1375, 1380, 1388, 1390, 1391, 1395, 1411, 1466, 1473, 1485, 1490, 1497, 1500, 1502, 1509, 1514, 1520, 3012, 3015, 3027, 3028, 3029, 3031, 3034, 3034, 3037, 3041, 3042, 3052, 3064, 3068, 3071, 3074, 3082, 3085, 3088, 3092, 3095, 3103
Zero-point energy: 869.7 kJ/mol
Entropy at 298.15 K (vibrations below 60 cm^-1 counted as 60): 445.3 J/(mol K)
Rotational constants (GHz): 0.745, 0.661, 0.435